Reaction energies, calculated (gas phase, 298.15 K, from a machine-learned potential, ±3 kJ/mol):

reaction: type, ΔH (kJ/mol), Gibbs energy of reaction (kJ/mol)
- Cc1ccc(CCCO)cc1 → C=CCc1ccc(C)cc1 + water (O): loss of water, 37.8, -9.0
- Cc1ccc(CCCO)cc1 + chlorine (ClCl) → Cc1ccc(CCCO)cc1Cl + hydrogen chloride (Cl): chlorination of the aromatic ring, -128.7, -123.0
- Cc1ccc(CCCO)cc1 + nitric acid (O[N+](=O)[O-]) → Cc1ccc(CCCO)cc1[N+](=O)[O-] + water (O): nitration of the aromatic ring with nitric acid, -124.4, -114.0
- Cc1ccc(CCCO)cc1 + chlorine (ClCl) → Cc1ccc(CC(Cl)CO)cc1 + hydrogen chloride (Cl): chlorination of a saturated carbon, -137.3, -133.3
- O=[N+]([O-])c1cnc(O)nc1 + chlorine (ClCl) → O=[N+]([O-])c1cnc(O)nc1Cl + hydrogen chloride (Cl): chlorination of the aromatic ring, -101.2, -98.7
- O=[N+]([O-])c1cnc(O)nc1 + 3 hydrogen ([H][H]) → Nc1cnc(O)nc1 + 2 water (O): reduction of the nitro group with hydrogen, -461.6, -448.7
- O=[N+]([O-])c1cnc(O)nc1 + nitric acid (O[N+](=O)[O-]) → O=[N+]([O-])c1cnc(O)nc1[N+](=O)[O-] + water (O): nitration of the aromatic ring with nitric acid, -74.0, -67.8
- C#Cc1cc(NC(C)=O)cc(N(C)C)c1 + chlorine (ClCl) → C#Cc1cc(NC(C)=O)c(Cl)c(N(C)C)c1 + hydrogen chloride (Cl): chlorination of the aromatic ring, -112.0, -106.5
- C#Cc1cc(NC(C)=O)cc(N(C)C)c1 + chlorine (ClCl) → C#Cc1cc(NC(C)=O)cc(N(C)CCl)c1 + hydrogen chloride (Cl): chlorination of a saturated carbon, -137.6, -134.0
- C#Cc1cc(NC(C)=O)cc(N(C)C)c1 + methane (C) → C#Cc1cc(NC=O)cc(N(C)C)c1 + ethane (CC): exchange of groups with methane, 36.0, 35.2
- C#Cc1cc(NC(C)=O)cc(N(C)C)c1 + hydrogen ([H][H]) → C=Cc1cc(NC(C)=O)cc(N(C)C)c1: hydrogenation of the C#C bond to C=C, -170.0, -133.4
- CCc1ccc2nc(C(C)(C)C)[nH]c2c1 + chlorine (ClCl) → CCc1ccc2nc(C(C)(C)C)[nH]c2c1Cl + hydrogen chloride (Cl): chlorination of the aromatic ring, -129.2, -126.2
- CCc1ccc2nc(C(C)(C)C)[nH]c2c1 + methane (C) → isobutane (CC(C)C) + CCc1ccc2nc(C)[nH]c2c1: exchange of groups with methane, 18.1, 7.1
- CCc1ccc2nc(C(C)(C)C)[nH]c2c1 + nitric acid (O[N+](=O)[O-]) → CCc1ccc2nc(C(C)(C)C)[nH]c2c1[N+](=O)[O-] + water (O): nitration of the aromatic ring with nitric acid, -132.8, -123.5
- CCc1ccc2nc(C(C)(C)C)[nH]c2c1 + chlorine (ClCl) → CC(Cl)c1ccc2nc(C(C)(C)C)[nH]c2c1 + hydrogen chloride (Cl): chlorination of a saturated carbon, -127.9, -124.1
- CC(CCCl)C(=O)OO + chlorine (ClCl) → CC(Cl)(CCCl)C(=O)OO + hydrogen chloride (Cl): chlorination of a saturated carbon, -105.5, -102.4
- CC(CCCl)C(=O)OO + water (O) → CC(CCO)C(=O)OO + hydrogen chloride (Cl): exchange of chlorine for hydroxyl, 24.2, 25.1
- CC(CCCl)C(=O)OO + dimethyl sulfide (CSC) → CC(CCCl)C(=O)O + dimethyl sulfoxide (CS(C)=O): oxidation of dimethyl sulfide by the hydroperoxide, -199.9, -200.0
- CC(CCCl)C(=O)OO → C=CC(C)C(=O)OO + hydrogen chloride (Cl): loss of hydrogen chloride, 66.1, 20.3
- C#Cc1cc(OC)no1 + chlorine (ClCl) → C#Cc1cc(OCCl)no1 + hydrogen chloride (Cl): chlorination of a saturated carbon, -116.8, -114.2
- C#Cc1cc(OC)no1 + nitric acid (O[N+](=O)[O-]) → C#Cc1onc(OC)c1[N+](=O)[O-] + water (O): nitration of the aromatic ring with nitric acid, -84.3, -79.1
- C#Cc1cc(OC)no1 + methane (C) → acetylene (C#C) + COc1cc(C)on1: exchange of groups with methane, 12.1, 10.6
- C#Cc1cc(OC)no1 + chlorine (ClCl) → C#Cc1onc(OC)c1Cl + hydrogen chloride (Cl): chlorination of the aromatic ring, -100.2, -99.0
- CS(=O)(=O)CNS(=O)(=O)CCl + chlorine (ClCl) → CS(=O)(=O)C(Cl)NS(=O)(=O)CCl + hydrogen chloride (Cl): chlorination of a saturated carbon, -101.0, -98.1
- CS(=O)(=O)CNS(=O)(=O)CCl + chlorine (ClCl) → CS(=O)(=O)CNS(=O)(=O)C(Cl)Cl + hydrogen chloride (Cl): chlorination of a saturated carbon, -94.9, -92.0
- CS(=O)(=O)CNS(=O)(=O)CCl + water (O) → CS(=O)(=O)CNS(=O)(=O)CO + hydrogen chloride (Cl): exchange of chlorine for hydroxyl, 7.5, 10.7
- CS(=O)(=O)c1ccnc(Cc2ccccc2)c1 + chlorine (ClCl) → CS(=O)(=O)c1cc(Cc2ccccc2)ncc1Cl + hydrogen chloride (Cl): chlorination of the aromatic ring, -105.6, -102.0
- CS(=O)(=O)c1ccnc(Cc2ccccc2)c1 + chlorine (ClCl) → CS(=O)(=O)c1ccnc(C(Cl)c2ccccc2)c1 + hydrogen chloride (Cl): chlorination of a saturated carbon, -114.2, -111.1
- CS(=O)(=O)c1ccnc(Cc2ccccc2)c1 + nitric acid (O[N+](=O)[O-]) → CS(=O)(=O)c1cc(Cc2ccccc2)ncc1[N+](=O)[O-] + water (O): nitration of the aromatic ring with nitric acid, -91.6, -83.9
- CC(=O)C1CCN(C(C)=O)C(=O)C1 + water (O) → CC(=O)N1CCC(C(C)(O)O)CC1=O: hydration of the carbonyl group, -23.2, 28.0
- CC(=O)C1CCN(C(C)=O)C(=O)C1 + hydroxylamine (NO) → CC(=O)N1CCC(C(C)=NO)CC1=O + water (O): oxime formation, -45.3, -38.2
- CC(=O)C1CCN(C(C)=O)C(=O)C1 + hydrogen cyanide (C#N) → CC(=O)N1CCC(C(C)(O)C#N)CC1=O: addition of hydrogen cyanide to the carbonyl group, -46.0, 3.8
- CC(=O)C1CCN(C(C)=O)C(=O)C1 + hydrogen ([H][H]) → CC(=O)N1CCC(C(C)O)CC1=O: hydrogenation of the C=O bond, -61.1, -22.7
- CN(CC1CC1)C(=O)CC(C)(C)C + hydrogen ([H][H]) → CCCCN(C)C(=O)CC(C)(C)C: opening of the three-membered ring with hydrogen, -151.2, -118.9
- CN(CC1CC1)C(=O)CC(C)(C)C + water (O) → CC(C)(C)CC(=O)O + CNCC1CC1: hydrolysis of the C(=O)-N bond, 21.3, 12.3
- CN(CC1CC1)C(=O)CC(C)(C)C + chlorine (ClCl) → CN(C(=O)CC(C)(C)C)C(Cl)C1CC1 + hydrogen chloride (Cl): chlorination of a saturated carbon, -135.2, -132.4
- CN(CC1CC1)C(=O)CC(C)(C)C + methane (C) → CCC(C)(C)C + CN(C=O)CC1CC1: exchange of groups with methane, 25.0, 11.7
- O=C(CCF)Oc1ccccc1 + methane (C) → CCC(=O)Oc1ccccc1 + fluoromethane (CF): exchange of groups with methane, 19.7, 12.6
- O=C(CCF)Oc1ccccc1 + methane (C) → CCCF + O=COc1ccccc1: exchange of groups with methane, 36.8, 27.5
- O=C(CCF)Oc1ccccc1 + water (O) → O=C(O)CCF + phenol (Oc1ccccc1): hydrolysis of the C(=O)-O bond, -8.1, -15.7
- O=C(CCF)Oc1ccccc1 + chlorine (ClCl) → O=C(CCF)Oc1ccc(Cl)cc1 + hydrogen chloride (Cl): chlorination of the aromatic ring, -119.6, -118.5
- CC(=O)C=CC(O)Cc1ccccc1 + hydrogen chloride (Cl) → CC(=O)C(Cl)CC(O)Cc1ccccc1: addition of hydrogen chloride to the C=C bond, -56.1, -9.9
- CC(=O)C=CC(O)Cc1ccccc1 + methane (C) → ethane (CC) + O=CC=CC(O)Cc1ccccc1: exchange of groups with methane, 36.1, 33.7
- CC(=O)C=CC(O)Cc1ccccc1 + chlorine (ClCl) → CC(=O)C=CC(O)(Cl)Cc1ccccc1 + hydrogen chloride (Cl): chlorination of a saturated carbon, -139.3, -133.5
- CC(=O)C=CC(O)Cc1ccccc1 + bromine (BrBr) → CC(=O)C(Br)C(Br)C(O)Cc1ccccc1: addition of bromine to the C=C bond, -104.5, -52.0